Bond dissociation enthalpies, computed (gas phase, 298.15 K, some bonds left out, ±0.5 kcal/mol)

CC(=O)CNC(=O)OCBr

bond	radicals formed	bond dissociation enthalpy (kcal/mol)
C-Br	[CH2]OC(=O)NCC(C)=O + [Br] (bromine atom)	66.9
C-C	C[C]=O (acetyl radical) + [CH2]NC(=O)OCBr	77.1
C-H	CC(=O)[CH]NC(=O)OCBr + [H] (hydrogen atom)	80.5
C-C	[CH3] (methyl radical) + O=[C]CNC(=O)OCBr	85.6
C-O	CC(=O)CNC([O])=O + [CH2]Br	85.9
C-N	[CH2]C(C)=O + [NH]C(=O)OCBr	91.6
C-O	CC(=O)CN[C]=O + [O]CBr	95.0
C-H	[CH2]C(=O)CNC(=O)OCBr + [H] (hydrogen atom)	97.1
C-H	CC(=O)CNC(=O)O[CH]Br + [H] (hydrogen atom)	97.9
C-N	CC(=O)C[NH] + O=[C]OCBr	102.6
N-H	CC(=O)C[N]C(=O)OCBr + [H] (hydrogen atom)	108.9

CC(=O)CNC(=O)OCC(=O)O

bond	radicals formed	bond dissociation enthalpy (kcal/mol)
C-C	C[C]=O (acetyl radical) + [CH2]NC(=O)OCC(=O)O	78.7
C-O	CC(=O)CNC([O])=O + [CH2]C(=O)O	83.3
C-C	[CH3] (methyl radical) + O=[C]CNC(=O)OCC(=O)O	87.0
C-C	[CH2]OC(=O)NCC(C)=O + O=[C]O	89.8
C-N	[CH2]C(C)=O + [NH]C(=O)OCC(=O)O	92.0
C-H	CC(=O)CNC(=O)O[CH]C(=O)O + [H] (hydrogen atom)	93.4
C-H	[CH2]C(=O)CNC(=O)OCC(=O)O + [H] (hydrogen atom)	96.3
C-O	CC(=O)CN[C]=O + [O]CC(=O)O	100.7
C-N	CC(=O)C[NH] + O=[C]OCC(=O)O	104.4
C-O	CC(=O)CNC(=O)OC[C]=O + [OH] (hydroxyl radical)	109.1
N-H	CC(=O)C[N]C(=O)OCC(=O)O + [H] (hydrogen atom)	109.5
O-H	CC(=O)CNC(=O)OCC([O])=O + [H] (hydrogen atom)	111.0

CC(=O)CNC(=O)OCC(C)(C)C

bond	radicals formed	bond dissociation enthalpy (kcal/mol)
C-C	C[C]=O (acetyl radical) + [CH2]NC(=O)OCC(C)(C)C	78.4
C-H	CC(=O)[CH]NC(=O)OCC(C)(C)C + [H] (hydrogen atom)	80.7
C-C	[CH3] (methyl radical) + CC(C)(C)COC(=O)NC[C]=O	86.3
C-C	[CH2]OC(=O)NCC(C)=O + C[C](C)C (tert-butyl radical)	87.3
C-C	C[C](C)COC(=O)NCC(C)=O + [CH3] (methyl radical)	87.7
C-O	CC(=O)CNC([O])=O + [CH2]C(C)(C)C	90.8
C-N	[CH2]C(C)=O + CC(C)(C)COC([NH])=O	91.1
C-H	[CH2]C(=O)CNC(=O)OCC(C)(C)C + [H] (hydrogen atom)	96.3
C-H	CC(=O)CNC(=O)O[CH]C(C)(C)C + [H] (hydrogen atom)	98.5
C-O	CC(=O)CN[C]=O + CC(C)(C)C[O]	98.9
C-N	CC(=O)C[NH] + CC(C)(C)CO[C]=O	101.9
C-H	[CH2]C(C)(C)COC(=O)NCC(C)=O + [H] (hydrogen atom)	102.9
N-H	CC(=O)C[N]C(=O)OCC(C)(C)C + [H] (hydrogen atom)	109.3